## Conformers (calculated, isolated molecules, atoms numbered as in the SMILES, hydrogens last, ±0.1 kcal/mol)

### C=C/C=C\C(=O)CCC(C)=O

| conformer | shape | relative energy (kcal/mol) |
| --- | --- | --- |
| 1 | C1-C2-C3-C4 -180°; C3-C4-C5-O6 1°; C4-C5-C7-C8 -178°; C5-C7-C8-C9 66°; C7-C8-C9-C10 -151° | 0.00 |
| 2 | C1-C2-C3-C4 -180°; C3-C4-C5-O6 1°; C4-C5-C7-C8 -180°; C5-C7-C8-C9 179°; C7-C8-C9-C10 179° | 1.09 |
| 3 | C1-C2-C3-C4 -180°; C3-C4-C5-O6 -2°; C4-C5-C7-C8 179°; C5-C7-C8-C9 174°; C7-C8-C9-C10 173° | 1.13 |

### COC(=O)[C@H](C(=O)Oc1nsc(C#N)n1)N(C)C

| conformer | shape | relative energy (kcal/mol) |
| --- | --- | --- |
| 1 | C1-O2-C3-O4 -5°; O2-C3-C5-C6 -80°; C3-C5-C6-O7 6°; C5-C6-O8-C9 -15°; C6-O8-C9-N10 135° | 0.00 |
| 2 | C1-O2-C3-O4 -3°; O2-C3-C5-C6 -60°; C3-C5-C6-O7 -38°; C5-C6-O8-C9 176°; C6-O8-C9-N10 -96° | 0.28 |
| 3 | C1-O2-C3-O4 -5°; O2-C3-C5-C6 -74°; C3-C5-C6-O7 -9°; C5-C6-O8-C9 180°; C6-O8-C9-N10 -94° | 0.36 |
| 4 | C1-O2-C3-O4 0°; O2-C3-C5-C6 -146°; C3-C5-C6-O7 -121°; C5-C6-O8-C9 177°; C6-O8-C9-N10 100° | 0.52 |
| 5 | C1-O2-C3-O4 1°; O2-C3-C5-C6 22°; C3-C5-C6-O7 -111°; C5-C6-O8-C9 -173°; C6-O8-C9-N10 -105° | 0.72 |

### C=CC/N=C/CC(C)=O

| conformer | shape | relative energy (kcal/mol) |
| --- | --- | --- |
| 1 | C1-C2-C3-N4 125°; C2-C3-N4-C5 -119°; N4-C5-C6-C7 108°; C5-C6-C7-C8 -87° | 0.00 |
| 2 | C1-C2-C3-N4 -1°; C2-C3-N4-C5 122°; N4-C5-C6-C7 109°; C5-C6-C7-C8 -86° | 0.01 |
| 3 | C1-C2-C3-N4 5°; C2-C3-N4-C5 -116°; N4-C5-C6-C7 128°; C5-C6-C7-C8 -169° | 0.03 |
| 4 | C1-C2-C3-N4 4°; C2-C3-N4-C5 -120°; N4-C5-C6-C7 105°; C5-C6-C7-C8 -86° | 0.04 |
| 5 | C1-C2-C3-N4 6°; C2-C3-N4-C5 -120°; N4-C5-C6-C7 -126°; C5-C6-C7-C8 165° | 0.16 |

### C=CC/N=C\CC(C)=O

| conformer | shape | relative energy (kcal/mol) |
| --- | --- | --- |
| 1 | C1-C2-C3-N4 -125°; C2-C3-N4-C5 112°; N4-C5-C6-C7 -70°; C5-C6-C7-C8 -48° | 0.00 |
| 2 | C1-C2-C3-N4 -5°; C2-C3-N4-C5 79°; N4-C5-C6-C7 -117°; C5-C6-C7-C8 159° | 0.49 |
| 3 | C1-C2-C3-N4 129°; C2-C3-N4-C5 -92°; N4-C5-C6-C7 128°; C5-C6-C7-C8 -97° | 0.78 |
| 4 | C1-C2-C3-N4 129°; C2-C3-N4-C5 -95°; N4-C5-C6-C7 -82°; C5-C6-C7-C8 -59° | 0.83 |

### C=C[C@@H](C[C@@H](C=C)C(=O)O)c1cccs1

| conformer | shape | relative energy (kcal/mol) |
| --- | --- | --- |
| 1 | C1-C2-C3-C4 -1°; C2-C3-C4-C5 -177°; C3-C4-C5-C6 65°; C4-C5-C6-C7 -116°; C4-C5-C8-O9 -87° | 0.00 |
| 2 | C1-C2-C3-C4 -127°; C2-C3-C4-C5 -173°; C3-C4-C5-C6 158°; C4-C5-C6-C7 -120°; C4-C5-C8-O9 -55° | 0.94 |
| 3 | C1-C2-C3-C4 -3°; C2-C3-C4-C5 -179°; C3-C4-C5-C6 68°; C4-C5-C6-C7 16°; C4-C5-C8-O9 -8° | 1.19 |
| 4 | C1-C2-C3-C4 -2°; C2-C3-C4-C5 179°; C3-C4-C5-C6 157°; C4-C5-C6-C7 -123°; C4-C5-C8-O9 -50° | 1.32 |

### CC/C=C/C(=O)OCO

| conformer | shape | relative energy (kcal/mol) |
| --- | --- | --- |
| 1 | C1-C2-C3-C4 1°; C3-C4-C5-O6 2°; C4-C5-O7-C8 179°; C5-O7-C8-O9 68°; O7-C8-O9-H19 -72°; hydrogen bond O9-H···O6 2.19 Å | 0.00 |
| 2 | C1-C2-C3-C4 121°; C3-C4-C5-O6 0°; C4-C5-O7-C8 178°; C5-O7-C8-O9 68°; O7-C8-O9-H19 -73°; hydrogen bond O9-H···O6 2.20 Å | 0.16 |
| 3 | C1-C2-C3-C4 -118°; C3-C4-C5-O6 1°; C4-C5-O7-C8 178°; C5-O7-C8-O9 68°; O7-C8-O9-H19 -73°; hydrogen bond O9-H···O6 2.19 Å | 0.17 |
| 4 | C1-C2-C3-C4 1°; C3-C4-C5-O6 -178°; C4-C5-O7-C8 179°; C5-O7-C8-O9 68°; O7-C8-O9-H19 -73°; hydrogen bond O9-H···O6 2.19 Å | 0.46 |
| 5 | C1-C2-C3-C4 -118°; C3-C4-C5-O6 -178°; C4-C5-O7-C8 179°; C5-O7-C8-O9 68°; O7-C8-O9-H19 -73°; hydrogen bond O9-H···O6 2.19 Å | 0.58 |